## Calculated deprotonation enthalpies (gas phase, 298.15 K, ±0.6 kcal/mol)

### NN1CCOC(C(F)(F)F)C1

| ion formed | atom | deprotonation enthalpy (kcal/mol) |
| --- | --- | --- |
| [NH-]N1CCOC(C(F)(F)F)C1 | N | 381.7 |

### CC(=O)Nc1cccc(C(=O)OCC(C)C)c1

| ion formed | atom | deprotonation enthalpy (kcal/mol) |
| --- | --- | --- |
| CC(=O)[N-]c1cccc(C(=O)OCC(C)C)c1 | N | 344.2 |
| [CH2-]C(=O)Nc1cccc(C(=O)OCC(C)C)c1 | C | 364.0 |